Heats of reaction, computed (isolated molecules, 298.15 K, machine-learned potential, ±3 kJ/mol)

reaction: type; ΔH (kJ/mol)
NC(=O)COC(=O)c1cccc(O)c1 + methane, C -> CCOC(=O)c1cccc(O)c1 + formamide, NC=O: exchange of groups with methane; 25
CC(=O)c1ccc([N+](=O)[O-])nn1 + methylamine, CN -> CN=C(C)c1ccc([N+](=O)[O-])nn1 + water, O: imine formation with methylamine; -14
FCNC1CCC(C(F)(F)F)N1 + methane, C -> CC1CCC(NCF)N1 + fluoroform, FC(F)F: exchange of groups with methane; 39
CC(C)n1cnnn1 + methane, C -> ethane, CC + CCn1cnnn1: exchange of groups with methane; 24
Cc1ccc(C=CC(O)C2CCC2)cc1 -> Cc1ccc(C=CC(=O)C2CCC2)cc1 + hydrogen, [H][H]: loss of hydrogen from the alcohol; 51
CCNC(=O)c1cccc(C)c1 + water, O -> ethylamine, CCN + Cc1cccc(C(=O)O)c1: hydrolysis of the C(=O)-N bond; 24
CC(C)(C)CC(O)CCc1ccccc1 -> CC(C)(C)C=CCCc1ccccc1 + water, O: loss of water; 37
COC(=O)CNC(=O)C(N)CN + methane, C -> ethylamine, CCN + COC(=O)CNC(=O)CN: exchange of groups with methane; 33
OCCc1c[nH]c(Cl)n1 + chlorine, ClCl -> OC(Cl)Cc1c[nH]c(Cl)n1 + hydrogen chloride, Cl: chlorination of a saturated carbon; -148
Cc1ccc(COC(=N)COC(F)(F)F)cc1 + methane, C -> COC(=N)COC(F)(F)F + Cc1ccc(C)cc1: exchange of groups with methane; 17
CC(C[N+](=O)[O-])N(C)C + methane, C -> CCN(C)C + CC[N+](=O)[O-]: exchange of groups with methane; 16